## Computed weakest bonds of unstable molecules (gas phase, 298.15 K, ±2 kJ/mol)

{"molecule": "COOC1CC(OC(C)=O)CO1", "weakest_bond": "O-O", "bond_dissociation_enthalpy_kj_per_mol": 164.8}
{"molecule": "COOCC(O)CO", "weakest_bond": "O-O", "bond_dissociation_enthalpy_kj_per_mol": 159.9}
{"molecule": "C=CCCN(C)[N+](=O)[O-]", "weakest_bond": "N-N", "bond_dissociation_enthalpy_kj_per_mol": 199.0}
{"molecule": "CCC=CCOOC", "weakest_bond": "O-O", "bond_dissociation_enthalpy_kj_per_mol": 162.4}